Enthalpies of isomers (calculated, gas phase, 298.15 K)

C6H4BBrClN3O3S (±1.1 kJ/mol):

isomer                                  ΔH relative to the lowest isomer listed (kJ/mol)
O=C[C@@]1(Cl)Sc2nnc(B(O)O)nc2[C@@H]1Br  0.0
O=C[C@@]1(Cl)Sc2nnc(B(O)O)nc2[C@H]1Br   7.5

C11H11N (±0.9 kJ/mol):

isomer                ΔH relative to the lowest isomer listed (kJ/mol)
CC#C/C(C)=C\c1ccncc1  0.0
CC#C/C(C)=C/c1ccncc1  7.2

C10H14N2O2 (±3 kJ/mol):

isomer                        ΔH relative to the lowest isomer listed (kJ/mol)
CC[C@@H](Nc1ccc(N)cc1)C(=O)O  0.0
COC(=O)c1cnc(C(C)(C)C)nc1     26.8
CC(=O)NCNc1cccc(CO)c1         29.7
CCOc1c(CN)cccc1C(N)=O         34.1
CCNC(=O)Nc1ccc(OC)cc1         36.4
CC(=O)Oc1cccc(NCCN)c1         50.2
COc1ccc(CNC(=O)CN)cc1         64.5
COC/C(=N\Cc1ccncc1)OC         198.9

C14H19N3OS (±3 kJ/mol):

isomer                                                ΔH relative to the lowest isomer listed (kJ/mol)
O=C(N[C@@H]1C[C@H]2SCC[C@@H]12)[C@@H]1CCCc2[nH]cnc21  0.0
O=C([C@@H]1CCCCNC1)[C@@H]1CCSc2ncncc21                68.6
O=C(Nc1cccnc1)[C@@H]1NC[C@@H]2CC[C@H]2CCS1            98.7

C7H13BrOSi (±0.8 kJ/mol):

isomer                         ΔH relative to the lowest isomer listed (kJ/mol)
C[Si](C)(C)[C@@H](C=O)/C=C\Br  0.0
C[Si](C)(C)[C@@H](C=O)/C=C/Br  10.5

C5H9N3O2 (±0.8 kJ/mol):

isomer                 ΔH relative to the lowest isomer listed (kJ/mol)
C/N=C(\CC(N)=O)C(N)=O  0.0
C/N=C(/CC(N)=O)C(N)=O  22.1

C6H15NO2 (±1.7 kJ/mol):

isomer              ΔH relative to the lowest isomer listed (kJ/mol)
CC(C)(C)CC(N)(O)O   0.0
CCC(O)(O)CN(C)C     66.1
CN(C)C[C@@H](O)CCO  114.6
CCC(CN)(OC)OC       125.1

C6H9FO2 (±0.8 kJ/mol):

isomer                      ΔH relative to the lowest isomer listed (kJ/mol)
O=C(O)[C@@H]1CC[C@@H](F)C1  0.0
O=C(O)[C@@H]1CC[C@H](F)C1   5.4